# Reaction enthalpies from bond strengths, calculated (isolated molecules, 298.15 K, bond dissociation enthalpies in kJ/mol, ±2 kJ/mol)

C#CCC(O)CC1CC1 + N (ammonia) -> NC(O)CC1CC1 + C#CC (propyne): ΔH 15.6 kJ/mol
  broken: C-C in C#CCC(O)CC1CC1 320.2, N-H in N (ammonia) 448.6
  formed: C-N in NC(O)CC1CC1 370.3, C-H in C#CC (propyne) 382.9